**Computed bonds broken and formed (isolated molecules, 298.15 K, bond dissociation enthalpies in kcal/mol, from a machine-learned potential, ±0.6 kcal/mol)**

CC(=O)c1coc(C(F)(F)F)n1 + ClCl → CC(=O)Cl + FC(F)(F)c1nc(Cl)co1: ΔH -21.2 kcal/mol
  broken: C-C in CC(=O)c1coc(C(F)(F)F)n1 105.2, Cl-Cl in ClCl 57.8
  formed: C-Cl in CC(=O)Cl 84.2, C-Cl in FC(F)(F)c1nc(Cl)co1 100.0